**Bond dissociation enthalpy by substituent (calculated, gas phase, 298.15 K, ±2 kJ/mol)**

substituent      molecule                   product                             bond dissociation enthalpy (kJ/mol)
bromo            CC(C)(Br)CC1CC1            CC(C)(Br)[CH]C1CC1 + [H]            394.7
methylsulfonyl   CC(C)(CC1CC1)S(C)(=O)=O    CC(C)([CH]C1CC1)S(C)(=O)=O + [H]    395.7
methylthio       CSC(C)(C)CC1CC1            CSC(C)(C)[CH]C1CC1 + [H]            399.0
tert-butyl       CC(C)(C)C(C)(C)CC1CC1      CC(C)(C)C(C)(C)[CH]C1CC1 + [H]      399.3
mercapto         CC(C)(S)CC1CC1             CC(C)(S)[CH]C1CC1 + [H]             400.2
dimethylamino    CN(C)C(C)(C)CC1CC1         CN(C)C(C)(C)[CH]C1CC1 + [H]         400.6
acetyl           CC(=O)C(C)(C)CC1CC1        CC(=O)C(C)(C)[CH]C1CC1 + [H]        401.5
methoxy          COC(C)(C)CC1CC1            COC(C)(C)[CH]C1CC1 + [H]            402.0
formyl           CC(C)(C=O)CC1CC1           CC(C)([CH]C1CC1)C=O + [H]           402.4
isopropyl        CC(C)C(C)(C)CC1CC1         CC(C)C(C)(C)[CH]C1CC1 + [H]         403.3
carbamoyl        CC(C)(CC1CC1)C(N)=O        CC(C)([CH]C1CC1)C(N)=O + [H]        403.4
chloro           CC(C)(Cl)CC1CC1            CC(C)(Cl)[CH]C1CC1 + [H]            403.6
acetoxy          CC(=O)OC(C)(C)CC1CC1       CC(=O)OC(C)(C)[CH]C1CC1 + [H]       404.2
hydroxymethyl    CC(C)(CO)CC1CC1            CC(C)([CH]C1CC1)CO + [H]            404.5
benzyl           CC(C)(Cc1ccccc1)CC1CC1     CC(C)([CH]C1CC1)Cc1ccccc1 + [H]     404.5
phenyl           CC(C)(CC1CC1)c1ccccc1      CC(C)([CH]C1CC1)c1ccccc1 + [H]      405.2
H                CC(C)CC1CC1                CC(C)[CH]C1CC1 + [H]                406.5
ethyl            CCC(C)(C)CC1CC1            CCC(C)(C)[CH]C1CC1 + [H]            407.3
vinyl            C=CC(C)(C)CC1CC1           C=CC(C)(C)[CH]C1CC1 + [H]           407.4
amino            CC(C)(N)CC1CC1             CC(C)(N)[CH]C1CC1 + [H]             407.7
aminomethyl      CC(C)(CN)CC1CC1            CC(C)([CH]C1CC1)CN + [H]            408.2
methyl           CC(C)(C)CC1CC1             CC(C)(C)[CH]C1CC1 + [H]             408.2
carboxy          CC(C)(CC1CC1)C(=O)O        CC(C)([CH]C1CC1)C(=O)O + [H]        408.6
acetamido        CC(=O)NC(C)(C)CC1CC1       CC(=O)NC(C)(C)[CH]C1CC1 + [H]       408.8
cyclopropyl      CC(C)(CC1CC1)C1CC1         CC(C)([CH]C1CC1)C1CC1 + [H]         409.1
nitro            CC(C)(CC1CC1)[N+](=O)[O-]  CC(C)([CH]C1CC1)[N+](=O)[O-] + [H]  409.3
fluoro           CC(C)(F)CC1CC1             CC(C)(F)[CH]C1CC1 + [H]             409.4
trifluoromethyl  CC(C)(CC1CC1)C(F)(F)F      CC(C)([CH]C1CC1)C(F)(F)F + [H]      409.5
methoxycarbonyl  COC(=O)C(C)(C)CC1CC1       COC(=O)C(C)(C)[CH]C1CC1 + [H]       409.5
ethynyl          C#CC(C)(C)CC1CC1           C#CC(C)(C)[CH]C1CC1 + [H]           410.2
cyano            CC(C)(C#N)CC1CC1           CC(C)(C#N)[CH]C1CC1 + [H]           410.3
hydroxy          CC(C)(O)CC1CC1             CC(C)(O)[CH]C1CC1 + [H]             412.5

substituent      molecule                            product                                     bond dissociation enthalpy (kJ/mol)
dimethylamino    CN(C)c1cccc(OCS(C)(=O)=O)c1         CN(C)c1[c]ccc(OCS(C)(=O)=O)c1 + [H]         469.5
tert-butyl       CC(C)(C)c1cccc(OCS(C)(=O)=O)c1      CC(C)(C)c1[c]ccc(OCS(C)(=O)=O)c1 + [H]      470.1
carbamoyl        CS(=O)(=O)COc1cccc(C(N)=O)c1        CS(=O)(=O)COc1cc[c]c(C(N)=O)c1 + [H]        473.2
acetyl           CC(=O)c1cccc(OCS(C)(=O)=O)c1        CC(=O)c1[c]ccc(OCS(C)(=O)=O)c1 + [H]        474.0
phenyl           CS(=O)(=O)COc1cccc(-c2ccccc2)c1     CS(=O)(=O)COc1cc[c]c(-c2ccccc2)c1 + [H]     474.8
isopropyl        CC(C)c1cccc(OCS(C)(=O)=O)c1         CC(C)c1[c]ccc(OCS(C)(=O)=O)c1 + [H]         474.9
aminomethyl      CS(=O)(=O)COc1cccc(CN)c1            CS(=O)(=O)COc1cc[c]c(CN)c1 + [H]            475.1
methyl           Cc1cccc(OCS(C)(=O)=O)c1             Cc1[c]ccc(OCS(C)(=O)=O)c1 + [H]             475.3
ethyl            CCc1cccc(OCS(C)(=O)=O)c1            CCc1[c]ccc(OCS(C)(=O)=O)c1 + [H]            475.3
vinyl            C=Cc1cccc(OCS(C)(=O)=O)c1           C=Cc1[c]ccc(OCS(C)(=O)=O)c1 + [H]           475.5
H                CS(=O)(=O)COc1ccccc1                CS(=O)(=O)COc1cc[c]cc1 + [H]                475.7
cyclopropyl      CS(=O)(=O)COc1cccc(C2CC2)c1         CS(=O)(=O)COc1cc[c]c(C2CC2)c1 + [H]         476.1
mercapto         CS(=O)(=O)COc1cccc(S)c1             CS(=O)(=O)COc1cc[c]c(S)c1 + [H]             477.3
methylthio       CSc1cccc(OCS(C)(=O)=O)c1            CSc1[c]ccc(OCS(C)(=O)=O)c1 + [H]            477.3
hydroxymethyl    CS(=O)(=O)COc1cccc(CO)c1            CS(=O)(=O)COc1cc[c]c(CO)c1 + [H]            477.4
methoxy          COc1cccc(OCS(C)(=O)=O)c1            COc1[c]ccc(OCS(C)(=O)=O)c1 + [H]            478.0
amino            CS(=O)(=O)COc1cccc(N)c1             CS(=O)(=O)COc1cc[c]c(N)c1 + [H]             478.0
formyl           CS(=O)(=O)COc1cccc(C=O)c1           CS(=O)(=O)COc1cc[c]c(C=O)c1 + [H]           478.7
hydroxy          CS(=O)(=O)COc1cccc(O)c1             CS(=O)(=O)COc1cc[c]c(O)c1 + [H]             479.5
acetamido        CC(=O)Nc1cccc(OCS(C)(=O)=O)c1       CC(=O)Nc1[c]ccc(OCS(C)(=O)=O)c1 + [H]       479.7
methoxycarbonyl  COC(=O)c1cccc(OCS(C)(=O)=O)c1       COC(=O)c1[c]ccc(OCS(C)(=O)=O)c1 + [H]       479.8
carboxy          CS(=O)(=O)COc1cccc(C(=O)O)c1        CS(=O)(=O)COc1cc[c]c(C(=O)O)c1 + [H]        480.5
ethynyl          C#Cc1cccc(OCS(C)(=O)=O)c1           C#Cc1[c]ccc(OCS(C)(=O)=O)c1 + [H]           481.0
bromo            CS(=O)(=O)COc1cccc(Br)c1            CS(=O)(=O)COc1cc[c]c(Br)c1 + [H]            481.3
trifluoromethyl  CS(=O)(=O)COc1cccc(C(F)(F)F)c1      CS(=O)(=O)COc1cc[c]c(C(F)(F)F)c1 + [H]      481.8
chloro           CS(=O)(=O)COc1cccc(Cl)c1            CS(=O)(=O)COc1cc[c]c(Cl)c1 + [H]            483.1
cyano            CS(=O)(=O)COc1cccc(C#N)c1           CS(=O)(=O)COc1cc[c]c(C#N)c1 + [H]           483.4
acetoxy          CC(=O)Oc1cccc(OCS(C)(=O)=O)c1       CC(=O)Oc1[c]ccc(OCS(C)(=O)=O)c1 + [H]       483.9
methylsulfonyl   CS(=O)(=O)COc1cccc(S(C)(=O)=O)c1    CS(=O)(=O)COc1cc[c]c(S(C)(=O)=O)c1 + [H]    485.7
fluoro           CS(=O)(=O)COc1cccc(F)c1             CS(=O)(=O)COc1cc[c]c(F)c1 + [H]             486.0
nitro            CS(=O)(=O)COc1cccc([N+](=O)[O-])c1  CS(=O)(=O)COc1cc[c]c([N+](=O)[O-])c1 + [H]  487.4

substituent      molecule              product                        bond dissociation enthalpy (kJ/mol)
phenyl           N#CCCCCCc1ccccc1      N#CCC[CH]CCc1ccccc1 + [H]      409.5
carbamoyl        N#CCCCCCC(N)=O        N#CCC[CH]CCC(N)=O + [H]        410.1
benzyl           N#CCCCCCCc1ccccc1     N#CCC[CH]CCCc1ccccc1 + [H]     410.3
hydroxy          N#CCCCCCO             N#CCC[CH]CCO + [H]             412.0
acetamido        CC(=O)NCCCCCC#N       CC(=O)NCC[CH]CCC#N + [H]       412.2
hydroxymethyl    N#CCCCCCCO            N#CCC[CH]CCCO + [H]            412.8
methoxycarbonyl  COC(=O)CCCCCC#N       COC(=O)CC[CH]CCC#N + [H]       412.9
acetoxy          CC(=O)OCCCCCC#N       CC(=O)OCC[CH]CCC#N + [H]       413.5
cyano            N#CCCCCCC#N           N#CCC[CH]CCC#N + [H]           413.6
cyclopropyl      N#CCCCCCC1CC1         N#CCC[CH]CCC1CC1 + [H]         413.9
amino            N#CCCCCCN             N#CCC[CH]CCN + [H]             414.0
methoxy          COCCCCCC#N            COCC[CH]CCC#N + [H]            415.0
aminomethyl      N#CCCCCCCN            N#CCC[CH]CCCN + [H]            415.1
methyl           CCCCCCC#N             CCC[CH]CCC#N + [H]             415.4
carboxy          N#CCCCCCC(=O)O        N#CCC[CH]CCC(=O)O + [H]        415.6
vinyl            C=CCCCCCC#N           C=CCC[CH]CCC#N + [H]           415.6
ethyl            CCCCCCCC#N            CCCC[CH]CCC#N + [H]            415.6
isopropyl        CC(C)CCCCCC#N         CC(C)CC[CH]CCC#N + [H]         415.7
methylthio       CSCCCCCC#N            CSCC[CH]CCC#N + [H]            415.7
methylsulfonyl   CS(=O)(=O)CCCCCC#N    CS(=O)(=O)CC[CH]CCC#N + [H]    415.7
H                CCCCCC#N              CC[CH]CCC#N + [H]              415.7
formyl           N#CCCCCCC=O           N#CCC[CH]CCC=O + [H]           415.8
tert-butyl       CC(C)(C)CCCCCC#N      CC(C)(C)CC[CH]CCC#N + [H]      415.8
mercapto         N#CCCCCCS             N#CCC[CH]CCS + [H]             416.4
bromo            N#CCCCCCBr            N#CCC[CH]CCBr + [H]            417.0
nitro            N#CCCCCC[N+](=O)[O-]  N#CCC[CH]CC[N+](=O)[O-] + [H]  417.3
chloro           N#CCCCCCCl            N#CCC[CH]CCCl + [H]            417.3
fluoro           N#CCCCCCF             N#CCC[CH]CCF + [H]             417.4
dimethylamino    CN(C)CCCCCC#N         CN(C)CC[CH]CCC#N + [H]         417.4
acetyl           CC(=O)CCCCCC#N        CC(=O)CC[CH]CCC#N + [H]        417.5
trifluoromethyl  N#CCCCCCC(F)(F)F      N#CCC[CH]CCC(F)(F)F + [H]      418.3
ethynyl          C#CCCCCCC#N           C#CCC[CH]CCC#N + [H]           419.2